Calculated deprotonation enthalpies (isolated molecules, 298.15 K, ±0.4 kcal/mol)

NN=CC(N)=O

ion formed	atom	deprotonation enthalpy (kcal/mol)
[NH-]N=CC(N)=O	N	351.8
[NH-]C(=O)C=NN	N	352.0

NN=CC1CCC1

ion formed	atom	deprotonation enthalpy (kcal/mol)
[NH-]N=CC1CCC1	N	372.8

NN=CCC(=O)O

ion formed	atom	deprotonation enthalpy (kcal/mol)
NN=CCC(=O)[O-]	O	334.1
NN=C[CH-]C(=O)O	C	345.9

NN=CCF

ion formed	atom	deprotonation enthalpy (kcal/mol)
[NH-]N=CCF	N	363.2

NN=CCO

ion formed	atom	deprotonation enthalpy (kcal/mol)
[NH-]N=CCO	N	363.5
NN=CC[O-]	O	364.5

NN=CCl

ion formed	atom	deprotonation enthalpy (kcal/mol)
[NH-]N=CCl	N	365.6

NN=CF

ion formed	atom	deprotonation enthalpy (kcal/mol)
[NH-]N=CF	N	374.3

NN=CO

ion formed	atom	deprotonation enthalpy (kcal/mol)
NN=C[O-]	O	347.1
[NH-]N=CO	N	369.7

NN=COC(F)(F)F

ion formed	atom	deprotonation enthalpy (kcal/mol)
[NH-]N=COC(F)(F)F	N	365.2

NN=CS

ion formed	atom	deprotonation enthalpy (kcal/mol)
NN=C[S-]	S	334.4
[NH-]N=CS	N	367.8

NN=C[N+](=O)[O-]

ion formed	atom	deprotonation enthalpy (kcal/mol)
[NH-]N=C[N+](=O)[O-]	N	342.4